# Acidities, calculated (gas phase, 298.15 K, machine-learned potential, ±1.9 kJ/mol)

## COC1CCC(S)C1

ion formed: atom | deprotonation enthalpy (kJ/mol)
COC1CCC([S-])C1: S | 1467

## NCc1coc(Br)n1

[NH-]Cc1coc(Br)n1: N | 1630

## CC(=O)CC=CC(C)C

CC(=O)[CH-]C=CC(C)C: C | 1480
[CH2-]C(=O)CC=CC(C)C: C | 1526

## O=CC1C=CC=C1

O=C[c-]1cccc1: C | 1378

## CN=CCO

CN=CC[O-]: O | 1569

## CSC1COC(CN)C1

CSC1COC(C[NH-])C1: N | 1632

## OCc1cnn[nH]1

OCc1cnn[n-]1: N | 1404
[O-]Cc1cnn[nH]1: O | 1481

## C=CCCCCOO

C=CCCCCO[O-]: O | 1528

## C=C=CS

C=C=C[S-]: S | 1436

## CSCC(=O)CC(C)=O

CSCC(=O)[CH-]C(C)=O: C | 1413
CS[CH-]C(=O)CC(C)=O: C | 1454
[CH2-]C(=O)CC(=O)CSC: C | 1487